Tautomeric equilibria, calculated (isolated molecules, 298.15 K, ±0.3 to 0.6 kcal/mol):

tautomer A,tautomer B,ΔH (A to B) (kcal/mol),ΔG (A to B) (kcal/mol)
OC(O)=C1C2C(Oc3ccccc3)C12,O=C(O)C1C2C(Oc3ccccc3)C12,-36.0,-34.9
OC=C1C2CC12,O=CC1C2CC12,-18.2,-18.0
[O-][N+](O)=C1C2C(Cl)C12,O=[N+]([O-])C1C2C(Cl)C21,-25.1,-24.2